Calculated conformers of C[Si](C)(C)[C@@]1(C(=O)[C@H]2C[C@@H](F)C2)C[C@@H](CO)N1 (gas phase, atoms numbered as in the SMILES, hydrogens last, ±0.004 eV)

conformer: shape | ΔE (eV)
1: C1-Si2-C5-C6 168°; Si2-C5-C6-O7 -108°; C5-C6-C8-C9 133°; C13-C14-C15-O16 55°; C14-C15-O16-H38 45°; hydrogen bond O16-H···N17 2.25 Å | 0.000
2: C1-Si2-C5-C6 -62°; Si2-C5-C6-O7 -105°; C5-C6-C8-C9 124°; C13-C14-C15-O16 160°; C14-C15-O16-H38 -55° | 0.064
3: C1-Si2-C5-C6 -67°; Si2-C5-C6-O7 82°; C5-C6-C8-C9 162°; C13-C14-C15-O16 55°; C14-C15-O16-H38 43°; hydrogen bond O16-H···N17 2.24 Å | 0.122
4: C1-Si2-C5-C6 58°; Si2-C5-C6-O7 83°; C5-C6-C8-C9 162°; C13-C14-C15-O16 160°; C14-C15-O16-H38 -58° | 0.183